Reaction enthalpies from bond strengths (computed, gas phase, 298.15 K, bond dissociation enthalpies in kJ/mol, ±3 kJ/mol)

NCC(=O)SCc1ccc(N)cc1 + chlorine, ClCl -> hydrogen chloride, Cl + NCC(=O)SCc1ccc(N)cc1Cl: ΔH -128 kJ/mol
  broken: H-C in NCC(=O)SCc1ccc(N)cc1 475, Cl-Cl in chlorine, ClCl 242
  formed: H-Cl in hydrogen chloride, Cl 431, C-Cl in NCC(=O)SCc1ccc(N)cc1Cl 414